Calculated tautomeric equilibria (gas phase, 298.15 K, ±0.4 kcal/mol)

tautomer A: tautomer B, ΔH (A to B) (kcal/mol), ΔG (A to B) (kcal/mol)
C=C(O)C=C(C)CCO: CC(=O)C=C(C)CCO, -13.7, -14.2
CC(=O)CC(C)=CCO: CC(=O)C=C(C)CCO, -3.3, -3.0
CC(O)=CC(C)=CCO: CC(=O)C=C(C)CCO, -9.5, -9.9
C=C(C=C(C)O)CCO: CC(=O)C=C(C)CCO, -11.7, -11.9